# Computed conformers (gas phase, atoms numbered as in the SMILES, hydrogens last, ±0.4 kJ/mol)

## C[C@@H](B(O)O)c1c(S(=O)(=O)N[C@H]2CCCOCO2)nsc1C=O

conformer  shape                                                                                                                                                     relative energy (kJ/mol)
1          C1-C2-B3-O4 28°; C2-B3-O4-H28 178°; C2-B3-O5-H29 0°; C1-C2-C6-C7 132°; C6-C7-S8-O9 39°; hydrogen bond O5-H···O9 1.96 Å                                    0.00
2          C1-C2-B3-O4 -136°; C2-B3-O4-H28 -3°; C2-B3-O5-H29 6°; C1-C2-C6-C7 138°; C6-C7-S8-O9 -5°; hydrogen bond O4-H···O9 2.16 Å; hydrogen bond O5-H···O23 1.99 Å  0.54
3          C1-C2-B3-O4 168°; C2-B3-O4-H28 -6°; C2-B3-O5-H29 13°; C1-C2-C6-C7 114°; C6-C7-S8-O9 -51°; hydrogen bond O4-H···O18 1.92 Å                                 0.81
4          C1-C2-B3-O4 -13°; C2-B3-O4-H28 1°; C2-B3-O5-H29 -4°; C1-C2-C6-C7 114°; C6-C7-S8-O9 -47°; hydrogen bond O5-H···O18 1.84 Å                                  7.19
5          C1-C2-B3-O4 160°; C2-B3-O4-H28 179°; C2-B3-O5-H29 -178°; C1-C2-C6-C7 -70°; C6-C7-S8-O9 118°                                                               13.84

## CSCC(=S)C(C)C

conformer  shape                                                  relative energy (kJ/mol)
1          C1-S2-C3-C4 -69°; S2-C3-C4-S5 107°; C3-C4-C6-C7 -109°  0.00
2          C1-S2-C3-C4 -67°; S2-C3-C4-S5 107°; C3-C4-C6-C7 101°   6.92
3          C1-S2-C3-C4 -75°; S2-C3-C4-S5 93°; C3-C4-C6-C7 45°     7.49
4          C1-S2-C3-C4 -69°; S2-C3-C4-S5 95°; C3-C4-C6-C7 75°     11.22
5          C1-S2-C3-C4 166°; S2-C3-C4-S5 110°; C3-C4-C6-C7 -113°  13.04